Calculated conformers (gas phase, atoms numbered as in the SMILES, hydrogens last, ±0.4 kJ/mol):

**COCC#Cc1ccc(F)cc1**

conformer,shape,relative energy (kJ/mol)
1,C1-O2-C3-C4 -66°,0.0
2,C1-O2-C3-C4 -180°,4.8

**Cc1scc(C(=O)N[C@H]2CCC[C@H]3CCS[C@H]3C2)c1C=O**

conformer,shape,relative energy (kJ/mol)
1,C4-C5-C6-O7 -2°; C5-C6-N8-C9 179°; C6-N8-C9-C10 162°; C5-C19-C20-O21 1°; hydrogen bond N8-H···O21 1.78 Å,0.0
2,C4-C5-C6-O7 -5°; C5-C6-N8-C9 177°; C6-N8-C9-C10 148°; C5-C19-C20-O21 2°; hydrogen bond N8-H···O21 1.78 Å,16.7
3,C4-C5-C6-O7 145°; C5-C6-N8-C9 179°; C6-N8-C9-C10 78°; C5-C19-C20-O21 178°,18.8
4,C4-C5-C6-O7 -144°; C5-C6-N8-C9 -178°; C6-N8-C9-C10 77°; C5-C19-C20-O21 -177°,19.3
5,C4-C5-C6-O7 146°; C5-C6-N8-C9 -180°; C6-N8-C9-C10 77°; C5-C19-C20-O21 178°,20.6

**Cc1scc(C(=O)N[C@H]2CCC[C@H]3CCS[C@@H]3C2)c1C=O**

conformer,shape,relative energy (kJ/mol)
1,C4-C5-C6-O7 2°; C5-C6-N8-C9 -179°; C6-N8-C9-C10 77°; C5-C19-C20-O21 -1°; hydrogen bond N8-H···O21 1.78 Å,0.0
2,C4-C5-C6-O7 2°; C5-C6-N8-C9 -180°; C6-N8-C9-C10 -60°; C5-C19-C20-O21 -1°; hydrogen bond N8-H···O21 1.77 Å,6.9
3,C4-C5-C6-O7 -2°; C5-C6-N8-C9 -178°; C6-N8-C9-C10 -61°; C5-C19-C20-O21 1°; hydrogen bond N8-H···O21 1.77 Å,6.9
4,C4-C5-C6-O7 5°; C5-C6-N8-C9 -178°; C6-N8-C9-C10 78°; C5-C19-C20-O21 -1°; hydrogen bond N8-H···O21 1.77 Å,7.2
5,C4-C5-C6-O7 143°; C5-C6-N8-C9 -179°; C6-N8-C9-C10 74°; C5-C19-C20-O21 -180°,10.4

**CSc1cccc2cc(NC(C)=O)[nH]c12**

conformer,shape,relative energy (kJ/mol)
1,C1-S2-C3-C4 -104°; C8-C9-N10-C11 179°; C9-N10-C11-C12 -178°; hydrogen bond N14-H···O13 2.04 Å,0.0
2,C1-S2-C3-C4 95°; C8-C9-N10-C11 0°; C9-N10-C11-C12 -178°,19.0
3,C1-S2-C3-C4 -94°; C8-C9-N10-C11 -1°; C9-N10-C11-C12 -1°,25.1
4,C1-S2-C3-C4 87°; C8-C9-N10-C11 1°; C9-N10-C11-C12 0°,25.2